**Geometry, calculated (isolated molecules, Å, at the energy minimum)**

20
C4H11BrN4
H 1.386 -1.762 -0.684
H 0.377 -1.946 2.780
H 2.001 -0.761 0.431
H 0.423 0.318 -2.499
H 1.088 1.424 0.682
H -1.376 -0.986 1.313
N -0.418 -1.244 1.103
N 0.405 -1.080 2.262
Br -1.207 1.741 1.519
C -0.127 1.719 -1.157
H -0.971 2.405 -1.105
N 1.408 -0.791 -0.391
C -0.857 -0.489 -1.195
H -0.786 -1.447 -1.707
C 0.069 -0.414 0.020
H -1.892 -0.341 -0.878
H 0.735 2.271 -1.525
N -0.444 0.607 -2.064
H 0.039 -0.342 2.854
C 0.146 1.119 0.241
SMILES: NN[C@@]1(N)CNC[C@H]1Br

25
C7H12N2O3S
H 0.313 -4.254 -1.384
C -0.234 3.709 0.192
H 1.688 -3.289 -0.780
C 0.253 -0.719 -0.011
H -0.715 0.172 -1.546
N 2.738 -0.989 0.793
H 0.841 1.536 1.297
C -0.621 -0.060 1.066
O -1.666 -2.257 -0.932
H 0.745 3.606 -0.277
C -0.242 1.395 1.287
H -0.596 1.717 2.270
H -0.074 4.125 1.187
C 0.717 -3.251 -1.265
H -0.522 -0.636 1.983
S -0.437 -2.424 -0.213
H 0.793 -0.377 -1.959
N 0.238 0.045 -1.228
H -1.657 -0.120 0.732
O -1.825 2.034 -0.385
C 1.639 -0.862 0.454
H 0.760 -2.755 -2.230
O -0.418 -3.066 1.067
C -0.865 2.348 0.283
H -0.855 4.372 -0.401
SMILES: CC(=O)CC[C@@](N)(C#N)S(C)(=O)=O

30
C11H16O3
C 2.058 0.637 0.335
H 3.585 -1.774 2.934
C 3.423 0.363 0.310
H -3.094 -1.234 -0.602
C 3.974 -0.507 1.243
H 1.161 -1.283 2.973
C -2.089 1.704 -2.166
H -2.794 -0.980 -2.331
C 3.158 -1.100 2.205
O -1.047 -0.829 1.175
H 1.624 1.312 -0.392
C -0.236 0.343 1.316
H -2.644 1.159 -0.159
H -0.421 0.818 -1.806
C 1.799 -0.821 2.231
H -2.284 1.352 -3.186
O -0.693 1.737 -1.913
H 0.263 -1.813 -0.078
H -1.394 -2.476 0.128
C -2.531 -0.642 -1.326
H -2.434 2.734 -2.102
H 5.032 -0.724 1.224
C 1.239 0.051 1.295
C -2.851 0.833 -1.179
H -3.922 0.962 -1.354
H -0.533 0.758 2.278
H 4.051 0.824 -0.439
C -0.795 -1.570 0.020
H -0.476 1.066 0.536
O -1.131 -0.902 -1.167
SMILES: OCCCOCOCc1ccccc1

51
C15H31N2O2P
H 1.369 -1.921 -2.424
C 0.616 2.734 4.199
C -0.446 2.814 5.272
H -1.682 0.482 -1.500
H 1.310 3.567 4.315
H 1.754 -4.635 -2.935
H -0.584 1.954 -3.026
H -1.534 4.154 4.384
O 0.879 0.335 1.856
C 0.285 -2.041 -2.269
P 0.083 -3.695 -1.441
C -0.072 0.010 0.862
H 1.475 0.018 -0.616
H -1.596 -0.028 -4.164
H 0.373 1.728 -1.571
C -1.727 -3.942 -1.608
H -0.944 -2.700 -3.971
H 2.279 1.365 3.734
H -2.238 -3.170 -1.035
C -0.449 -1.804 -3.601
C -0.876 0.060 -2.107
C -1.454 -0.685 -3.308
H 1.192 0.675 4.956
H 1.961 2.914 1.821
H -0.589 0.917 0.525
H -0.997 2.850 2.627
C 0.919 3.210 1.703
C 0.301 1.033 2.923
C 0.050 2.561 2.763
H 0.013 2.747 6.258
H -0.606 0.518 3.259
H -1.988 -4.911 -1.184
H 0.263 -1.478 -4.354
H 0.863 4.296 1.784
H 1.621 1.646 -3.699
C 0.687 -4.796 -2.783
O -1.147 4.047 5.256
H -2.420 -1.107 -3.033
H 1.805 0.280 -2.850
C 0.031 1.230 -2.487
N -0.241 -1.022 -1.348
H 0.166 -4.635 -3.727
H -1.143 1.973 5.175
H -0.827 -0.677 1.260
H 1.134 -1.558 0.096
H 0.609 2.926 0.698
C 0.665 -0.650 -0.283
C 1.251 1.326 4.085
H 0.549 -5.834 -2.480
H -2.070 -3.910 -2.643
N 1.128 0.828 -3.366
SMILES: C[C@@H]1[C@@H](CO)C[C@@H]1OCCN1[C@@H](CN)CC[C@@H]1P(C)C

51
C15H31N2O2P
H 1.474 2.567 0.555
C -3.052 -0.205 4.668
C -1.421 -1.971 3.211
H 2.416 -0.467 -1.161
C 3.101 0.277 -3.081
H 1.482 0.797 0.707
O 1.797 -1.700 -3.251
H 1.915 1.993 -3.971
H -3.874 -0.740 4.189
H -4.382 0.278 1.881
H -1.037 -2.506 4.079
C 4.231 0.634 -0.742
C -1.485 -1.408 -0.571
H 4.013 0.762 -3.433
C -3.469 -0.117 1.439
H -2.466 1.565 2.285
N -0.075 -1.766 -0.570
H 1.831 -2.643 -3.416
H -2.380 -2.408 2.932
C -1.804 0.058 -0.256
H -0.250 2.000 2.029
C -3.305 0.246 -0.035
H -3.367 0.818 4.875
C -0.434 1.714 0.991
H 0.354 -1.325 0.236
H -0.715 -2.103 2.392
C 2.970 0.392 -1.542
C 3.021 -1.109 -3.674
C 1.863 1.191 -3.239
H -3.478 -1.199 1.566
H 2.490 2.534 -1.602
H 4.911 -0.217 -0.812
H -3.585 1.289 -0.194
C 0.917 1.651 0.317
H -1.413 0.687 -1.054
H 4.010 0.797 0.313
H -3.906 -0.372 -0.702
H 0.385 -1.388 -1.390
C -2.226 0.514 2.063
H 4.759 1.514 -1.114
O 0.761 1.544 -1.083
H 0.959 0.605 -3.392
H 3.872 -1.704 -3.329
H -2.831 -0.684 5.621
H 3.059 -1.055 -4.766
H -1.906 -1.654 -1.548
H -1.997 -2.040 0.159
N -1.170 0.457 1.025
P -1.531 -0.189 3.632
C 1.990 1.569 -1.762
H -1.025 2.518 0.526
SMILES: C[C@@H]1[C@@H](CO)C[C@H]1OCCN1[C@@H](CN)CC[C@H]1P(C)C